Calculated binding of pairs of molecules (gas phase, best geometry found, against the relaxed molecules far apart, from a machine-learned potential, ±0.1 kcal/mol)

pair: energy gained on contact (kcal/mol)
- methane (C) with fluorine (FF): 0.6
- C=CC[C@@H]1CS1 with acetonitrile (CC#N): 4.5
- FC(F)CS with acetone (CC(C)=O): 5.0